Reaction energies, computed (gas phase, 298.15 K, machine-learned potential, ±0.6 kcal/mol):

| reaction | type | reaction enthalpy (kcal/mol) |
| --- | --- | --- |
| CN(C)CC(O)O + methane, C = CC(O)O + trimethylamine, CN(C)C | exchange of groups with methane | 4.8 |
| CN(C)CC(O)O = CN(C)CC(=O)O + hydrogen, [H][H] | loss of hydrogen from the alcohol | 3.8 |
| CN(C)CC(O)O = CN(C)C=CO + water, O | loss of water | 13.8 |
| CN(C)CC(O)O + chlorine, ClCl = CN(C)C(Cl)C(O)O + hydrogen chloride, Cl | chlorination of a saturated carbon | -33.2 |
| CN(C)CC(O)O + chlorine, ClCl = CN(CCl)CC(O)O + hydrogen chloride, Cl | chlorination of a saturated carbon | -33.7 |
| CN(C)CC(O)O + methane, C = CCN(C)C + OCO | exchange of groups with methane | 9.7 |
| C=CCOS(=O)(=O)OC + methane, C = propene, C=CC + dimethyl sulfate, COS(=O)(=O)OC | exchange of groups with methane | 3.9 |
| C=CCOS(=O)(=O)OC + water, O = COS(=O)(=O)OCC(C)O | addition of water to the C=C bond | -14.3 |
| C=CCOS(=O)(=O)OC + hydrogen chloride, Cl = COS(=O)(=O)OCCCCl | addition of hydrogen chloride to the C=C bond | -15.1 |
| C=CCOS(=O)(=O)OC + methane, C = ethylene, C=C + CCOS(=O)(=O)OC | exchange of groups with methane | 3.4 |
| C=CCOS(=O)(=O)OC + water, O = C=CCOS(=O)(=O)O + methanol, CO | hydrolysis of the sulfonate or sulfate | 5.3 |
| C=CCOS(=O)(=O)OC + hydrogen chloride, Cl = COS(=O)(=O)OCC(C)Cl | addition of hydrogen chloride to the C=C bond | -18.1 |
| C=CCOS(=O)(=O)OC + chlorine, ClCl = C=CC(Cl)OS(=O)(=O)OC + hydrogen chloride, Cl | chlorination of a saturated carbon | -29.1 |
| C=CCOS(=O)(=O)OC + water, O = COS(=O)(=O)OCCCO | addition of water to the C=C bond | -11.5 |
| CSCC(=O)OCC#N + chlorine, ClCl = N#CCOC(=O)CSCCl + hydrogen chloride, Cl | chlorination of a saturated carbon | -26.5 |
| CSCC(=O)OCC#N + water, O = CSCC(=O)OCC(N)=O | addition of water to the C≡N bond | -24.2 |
| CSCC(=O)OCC#N + water, O = CSCC(=O)O + N#CCO | hydrolysis of the C(=O)-O bond | 2.6 |
| CSCC(=O)OCC#N + methane, C = acetonitrile, CC#N + COC(=O)CSC | exchange of groups with methane | -2.8 |
| CSCC(=O)OCC#N + methane, C = CCSC + N#CCOC=O | exchange of groups with methane | 9.2 |
| CSCC(=O)OCC#N + hydrogen peroxide, OO = CS(=O)CC(=O)OCC#N + water, O | oxidation of the sulfur atom with hydrogen peroxide | -51.0 |
| CSCC(=O)OCC#N + chlorine, ClCl = CSC(Cl)C(=O)OCC#N + hydrogen chloride, Cl | chlorination of a saturated carbon | -24.6 |
| C#CC(=C)C=CSC + hydrogen, [H][H] = C#CC(C)C=CSC | hydrogenation of the C=C bond | -23.2 |
| C#CC(=C)C=CSC + methane, C = acetylene, C#C + C=C(C)C=CSC | exchange of groups with methane | 7.6 |
| C#CC(=C)C=CSC + hydrogen peroxide, OO = C#CC(=C)C=CS(C)=O + water, O | oxidation of the sulfur atom with hydrogen peroxide | -50.8 |
| C#CC(=C)C=CSC + methane, C = propyne, C#CC + C=CC=CSC | exchange of groups with methane | 5.5 |
| C#CC(=C)C=CSC + water, O = C#CC(C=CSC)CO | addition of water to the C=C bond | -2.0 |
| C#CC(=C)C=CSC + hydrogen chloride, Cl = C#CC(=C)C(Cl)CSC | addition of hydrogen chloride to the C=C bond | -9.9 |
| C#CC(=C)C=CSC + 1,3-butadiene, C=CC=C = C#CC(=C)C1CC=CCC1SC | Diels-Alder reaction with 1,3-butadiene | -35.4 |
| C#CC(=C)C=CSC + chlorine, ClCl = C#CC(=C)C=CSCCl + hydrogen chloride, Cl | chlorination of a saturated carbon | -26.5 |
| O=CCC(=O)OO + hydrogen peroxide, OO = O=C(O)CC(=O)OO + water, O | oxidation of the C(=O)-H group with hydrogen peroxide | -87.6 |
| O=CCC(=O)OO + hydrogen, [H][H] = O=CCC(=O)O + water, O | reduction of the hydroperoxide with hydrogen | -78.9 |
| O=CCC(=O)OO + methane, C = formaldehyde, C=O + CCC(=O)OO | exchange of groups with methane | 6.8 |
| O=CCC(=O)OO + methane, C = propanal, CCC=O + performic acid, O=COO | exchange of groups with methane | 6.6 |
| O=CCC(=O)OO + methylamine, CN = CN=CCC(=O)OO + water, O | imine formation with methylamine | -6.7 |
| O=CCC(=O)OO + hydroxylamine, NO = O=C(CC=NO)OO + water, O | oxime formation | -14.6 |
| O=CCC(=O)OO + chlorine, ClCl = O=CC(Cl)C(=O)OO + hydrogen chloride, Cl | chlorination of a saturated carbon | -21.6 |
| O=CCC(=O)OO + hydrogen cyanide, C#N = N#CC(O)CC(=O)OO | addition of hydrogen cyanide to the carbonyl group | -15.1 |
| CCCNC(=O)COC + chlorine, ClCl = CCCNC(=O)COCCl + hydrogen chloride, Cl | chlorination of a saturated carbon | -31.3 |
| CCCNC(=O)COC + chlorine, ClCl = CCC(Cl)NC(=O)COC + hydrogen chloride, Cl | chlorination of a saturated carbon | -31.9 |
| CCCNC(=O)COC + water, O = CCCN + COCC(=O)O | hydrolysis of the C(=O)-N bond | 10.2 |
| CCCNC(=O)COC + methane, C = ethane, CC + CCNC(=O)COC | exchange of groups with methane | 2.8 |